**Bond lengths and angles of CCC[C@@](O)(S)C#N (calculated, isolated molecules, atoms numbered as in the SMILES, hydrogens last)**

bond: length (Å)
- C1-C2: 1.522
- C2-C3: 1.523
- C3-C4: 1.525
- C4-O5: 1.404
- C4-S6: 1.832
- C4-C7: 1.482
- C7#N8: 1.157

angle: value (degrees)
- C1-C2-C3: 111.1
- C2-C3-C4: 113.4
- C3-C4-O5: 107.5
- C3-C4-S6: 112.1
- C3-C4-C7: 110.3
- O5-C4-S6: 111.9
- O5-C4-C7: 110.6
- S6-C4-C7: 104.5
- C4-C7-N8: 179.4